# Calculated bonds broken and formed (isolated molecules, 298.15 K, bond dissociation enthalpies in kJ/mol, machine-learned potential, ±2 kJ/mol)

NC(=O)c1cnccc1C(F)(F)F + C → CC(=O)c1cnccc1C(F)(F)F + N; broken C-N in NC(=O)c1cnccc1C(F)(F)F 411.3, C-H in C 438.0; formed C-C in CC(=O)c1cnccc1C(F)(F)F 348.4, N-H in N 448.6; ΔH 849.3 - 797.0 = 52.3 kJ/mol

O=[N+]([O-])c1ncccc1Cl + Br → Clc1cccnc1Br + O=[NH+][O-]; broken C-N in O=[N+]([O-])c1ncccc1Cl 259.8, Br-H in Br 364.7; formed C-Br in Clc1cccnc1Br 320.8, N-H in O=[NH+][O-] 294.5; ΔH 624.5 - 615.3 = 9.2 kJ/mol

COc1ccc(NC(=O)NCC(C)=O)cc1 + [H][H] → CC(=O)CNC(=O)Nc1ccccc1 + CO; broken C-O in COc1ccc(NC(=O)NCC(C)=O)cc1 427.0, H-H in [H][H] 435.4; formed C-H in CC(=O)CNC(=O)Nc1ccccc1 476.1, O-H in CO 438.1; ΔH 862.4 - 914.2 = -51.8 kJ/mol